Enthalpies of homolysis of N#Cc1cccc(C(=O)CO)c1, calculated (gas phase, 298.15 K, ±2 kJ/mol)

| bond | radicals formed | enthalpy of homolysis (kJ/mol) |
| --- | --- | --- |
| C-C | [C]#N + O=C(CO)c1c[c]ccc1 | 554 |
| C-C | N#Cc1c[c]ccc1 + O=[C]CO | 418 |
| C-C | N#Cc1cccc([C]=O)c1 + [CH2]O | 348 |
| C-O | [CH2]C(=O)c1cccc(C#N)c1 + [OH] (hydroxyl radical) | 375 |
| C-H | N#Cc1[c]ccc(C(=O)CO)c1 + [H] (hydrogen atom) | 480 |
| C-H | N#Cc1c[c]cc(C(=O)CO)c1 + [H] (hydrogen atom) | 476 |
| C-H | N#Cc1cc[c]c(C(=O)CO)c1 + [H] (hydrogen atom) | 472 |
| C-H | N#Cc1cccc(C(=O)[CH]O)c1 + [H] (hydrogen atom) | 334 |
| O-H | N#Cc1cccc(C(=O)C[O])c1 + [H] (hydrogen atom) | 458 |
| C-H | N#Cc1[c]c(C(=O)CO)ccc1 + [H] (hydrogen atom) | 477 |